**Calculated reaction enthalpies from bond strengths (gas phase, 298.15 K, bond dissociation enthalpies in kcal/mol, machine-learned potential, ±0.5 kcal/mol)**

CCc1cccnc1OC + [H][H] → C + CCc1cccnc1O
Broken: C-O in CCc1cccnc1OC 71.6, H-H in [H][H] 104.1
Formed: C-H in C 104.7, O-H in CCc1cccnc1O 95.0
ΔH = 175.7 - 199.7 = -24.0 kcal/mol

CC1CCC(=O)C(F)C1 + OO → CO + O=C1CCC(O)CC1F
Broken: C-C in CC1CCC(=O)C(F)C1 89.8, O-O in OO 50.1
Formed: C-O in CO 91.8, C-O in O=C1CCC(O)CC1F 95.7
ΔH = 139.9 - 187.5 = -47.6 kcal/mol